Bond lengths and angles of O=C(O)[C@H]1CCC[C@H]1N[N+](=O)[O-] (computed, isolated molecules, atoms numbered as in the SMILES, hydrogens last)

bond,length (Å)
O1=C2,1.208
C2-O3,1.343
C2-C4,1.505
C4-C5,1.537
C5-C6,1.537
C6-C7,1.544
C7-C8,1.537
C8-N9,1.450
N9-N10,1.382
N10=O11,1.220
N10-O12,1.219
C8-C4,1.536

angle,value (degrees)
O1-C2-O3,122.3
O1-C2-C4,125.9
O3-C2-C4,111.7
C2-C4-C5,110.0
C2-C4-C8,112.5
C5-C4-C8,100.9
C4-C5-C6,104.0
C5-C6-C7,105.8
C6-C7-C8,105.3
C7-C8-N9,110.4
C7-C8-C4,105.4
N9-C8-C4,117.3
C8-N9-N10,116.5
N9-N10-O11,117.6